# Electron affinities of radicals, calculated (gas phase, 298.15 K, ±0.5 kcal/mol)

| radical | anion | electron affinity (kcal/mol) |
| --- | --- | --- |
| CC1(C#N)[N]CCC1N | CC1(C#N)[N-]CCC1N | 37.4 |
| CC1(C#N)NCCC1[NH] | CC1(C#N)NCCC1[NH-] | 37.1 |
| CC1(C([O])=O)CCOC1 | CC1(C(=O)[O-])CCOC1 | 83.1 |
| CC1(C([O])=O)CSCN1 | CC1(C(=O)[O-])CSCN1 | 90.4 |
| CC1(C(=O)O)CSC[N]1 | CC1(C(=O)O)CSC[N-]1 | 57.2 |
| CC1(C([NH])=O)CCSC1 | CC1(C([NH-])=O)CCSC1 | 71.1 |